## Calculated effects of one substituent (gas phase, 298.15 K, from a machine-learned potential, ±0.6 kcal/mol)

### Bond dissociation enthalpy

substituent: molecule, product, bond dissociation enthalpy (kcal/mol)
- 4-aminophenyl: N#CC(N)(C=O)Cc1ccc(N)cc1, N#CC(N)([CH]c1ccc(N)cc1)C=O + [H], 89.1
- 4-cyanophenyl: N#Cc1ccc(CC(N)(C#N)C=O)cc1, N#Cc1ccc([CH]C(N)(C#N)C=O)cc1 + [H], 91.9
- dihydroxyboryl: N#CC(N)(C=O)CB(O)O, N#CC(N)([CH]B(O)O)C=O + [H], 96.9
- 2-oxopropyl: CC(=O)CCC(N)(C#N)C=O, CC(=O)C[CH]C(N)(C#N)C=O + [H], 100.1
- cyanomethyl: N#CCCC(N)(C#N)C=O, N#CC[CH]C(N)(C#N)C=O + [H], 101.2
- fluoromethyl: N#CC(N)(C=O)CCF, N#CC(N)([CH]CF)C=O + [H], 102.7
- H: CC(N)(C#N)C=O, [CH2]C(N)(C#N)C=O + [H], 103.1

### Deprotonation enthalpy

substituent: molecule, product, deprotonation enthalpy (kcal/mol)
- carboxy: O=C(O)CNS(=O)(=O)CO, O=C(O)CNS(=O)(=O)[CH-]O, 354.4
- methylsulfonyl: CS(=O)(=O)CNS(=O)(=O)CO, CS(=O)(=O)CNS(=O)(=O)[CH-]O, 358.9
- cyano: N#CCNS(=O)(=O)CO, N#CCNS(=O)(=O)[CH-]O, 359.9
- nitro: O=[N+]([O-])CNS(=O)(=O)CO, O=[N+]([O-])CNS(=O)(=O)[CH-]O, 361.5
- carbamoyl: NC(=O)CNS(=O)(=O)CO, NC(=O)CNS(=O)(=O)[CH-]O, 361.9
- acetamido: CC(=O)NCNS(=O)(=O)CO, CC(=O)NCNS(=O)(=O)[CH-]O, 362.5
- trifluoromethyl: O=S(=O)(CO)NCC(F)(F)F, O=S(=O)([CH-]O)NCC(F)(F)F, 363.0
- hydroxymethyl: O=S(=O)(CO)NCCO, O=S(=O)([CH-]O)NCCO, 363.7
- formyl: O=CCNS(=O)(=O)CO, O=CCNS(=O)(=O)[CH-]O, 364.6
- hydroxy: O=S(=O)(CO)NCO, O=S(=O)([CH-]O)NCO, 365.0
- ethynyl: C#CCNS(=O)(=O)CO, C#CCNS(=O)(=O)[CH-]O, 366.0
- chloro: O=S(=O)(CO)NCCl, O=S(=O)([CH-]O)NCCl, 366.2
- mercapto: O=S(=O)(CO)NCS, O=S(=O)([CH-]O)NCS, 366.3
- methylthio: CSCNS(=O)(=O)CO, CSCNS(=O)(=O)[CH-]O, 366.4
- phenyl: O=S(=O)(CO)NCc1ccccc1, O=S(=O)([CH-]O)NCc1ccccc1, 367.8
- fluoro: O=S(=O)(CO)NCF, O=S(=O)([CH-]O)NCF, 367.9
- acetoxy: CC(=O)OCNS(=O)(=O)CO, CC(=O)OCNS(=O)(=O)[CH-]O, 369.2
- acetyl: CC(=O)CNS(=O)(=O)CO, CC(=O)CNS(=O)(=O)[CH-]O, 369.4
- amino: NCNS(=O)(=O)CO, NCNS(=O)(=O)[CH-]O, 369.8
- methoxycarbonyl: COC(=O)CNS(=O)(=O)CO, COC(=O)CNS(=O)(=O)[CH-]O, 369.8
- benzyl: O=S(=O)(CO)NCCc1ccccc1, O=S(=O)([CH-]O)NCCc1ccccc1, 369.9
- vinyl: C=CCNS(=O)(=O)CO, C=CCNS(=O)(=O)[CH-]O, 370.0
- methoxy: COCNS(=O)(=O)CO, COCNS(=O)(=O)[CH-]O, 370.0
- tert-butyl: CC(C)(C)CNS(=O)(=O)CO, CC(C)(C)CNS(=O)(=O)[CH-]O, 370.4
- cyclopropyl: O=S(=O)(CO)NCC1CC1, O=S(=O)([CH-]O)NCC1CC1, 370.5
- H: CNS(=O)(=O)CO, CNS(=O)(=O)[CH-]O, 370.9
- isopropyl: CC(C)CNS(=O)(=O)CO, CC(C)CNS(=O)(=O)[CH-]O, 370.9
- ethyl: CCCNS(=O)(=O)CO, CCCNS(=O)(=O)[CH-]O, 371.0
- methyl: CCNS(=O)(=O)CO, CCNS(=O)(=O)[CH-]O, 371.7
- aminomethyl: NCCNS(=O)(=O)CO, NCCNS(=O)(=O)[CH-]O, 372.3
- dimethylamino: CN(C)CNS(=O)(=O)CO, CN(C)CNS(=O)(=O)[CH-]O, 372.4

### Hydrolysis of the C(=O)-N bond with O

substituent: molecule, product, reaction enthalpy (kcal/mol)
- cyclopropyl: O=C(NCO)c1cccc(C2CC2)c1, NCO + O=C(O)c1cccc(C2CC2)c1, 4.3
- trifluoromethyl: O=C(NCO)c1cccc(C(F)(F)F)c1, NCO + O=C(O)c1cccc(C(F)(F)F)c1, 5.2
- H: O=C(NCO)c1ccccc1, NCO + O=C(O)c1ccccc1, 5.3
- tert-butyl: CC(C)(C)c1cccc(C(=O)NCO)c1, CC(C)(C)c1cccc(C(=O)O)c1 + NCO, 5.4
- isopropyl: CC(C)c1cccc(C(=O)NCO)c1, CC(C)c1cccc(C(=O)O)c1 + NCO, 5.4
- methyl: Cc1cccc(C(=O)NCO)c1, Cc1cccc(C(=O)O)c1 + NCO, 5.4
- vinyl: C=Cc1cccc(C(=O)NCO)c1, C=Cc1cccc(C(=O)O)c1 + NCO, 5.4
- ethyl: CCc1cccc(C(=O)NCO)c1, CCc1cccc(C(=O)O)c1 + NCO, 5.5
- hydroxymethyl: O=C(NCO)c1cccc(CO)c1, NCO + O=C(O)c1cccc(CO)c1, 5.5
- chloro: O=C(NCO)c1cccc(Cl)c1, NCO + O=C(O)c1cccc(Cl)c1, 5.5
- cyano: N#Cc1cccc(C(=O)NCO)c1, N#Cc1cccc(C(=O)O)c1 + NCO, 5.5
- phenyl: O=C(NCO)c1cccc(-c2ccccc2)c1, NCO + O=C(O)c1cccc(-c2ccccc2)c1, 5.5
- fluoro: O=C(NCO)c1cccc(F)c1, NCO + O=C(O)c1cccc(F)c1, 5.5
- bromo: O=C(NCO)c1cccc(Br)c1, NCO + O=C(O)c1cccc(Br)c1, 5.5
- ethynyl: C#Cc1cccc(C(=O)NCO)c1, C#Cc1cccc(C(=O)O)c1 + NCO, 5.5
- aminomethyl: NCc1cccc(C(=O)NCO)c1, NCO + NCc1cccc(C(=O)O)c1, 5.5
- mercapto: O=C(NCO)c1cccc(S)c1, NCO + O=C(O)c1cccc(S)c1, 5.5
- acetyl: CC(=O)c1cccc(C(=O)NCO)c1, CC(=O)c1cccc(C(=O)O)c1 + NCO, 5.5
- methylthio: CSc1cccc(C(=O)NCO)c1, CSc1cccc(C(=O)O)c1 + NCO, 5.6
- methoxy: COc1cccc(C(=O)NCO)c1, COc1cccc(C(=O)O)c1 + NCO, 5.6
- hydroxy: O=C(NCO)c1cccc(O)c1, NCO + O=C(O)c1cccc(O)c1, 5.6
- formyl: O=Cc1cccc(C(=O)NCO)c1, NCO + O=Cc1cccc(C(=O)O)c1, 5.7
- amino: Nc1cccc(C(=O)NCO)c1, NCO + Nc1cccc(C(=O)O)c1, 5.7
- dimethylamino: CN(C)c1cccc(C(=O)NCO)c1, CN(C)c1cccc(C(=O)O)c1 + NCO, 5.7
- nitro: O=C(NCO)c1cccc([N+](=O)[O-])c1, NCO + O=C(O)c1cccc([N+](=O)[O-])c1, 5.8
- carboxy: O=C(O)c1cccc(C(=O)NCO)c1, NCO + O=C(O)c1cccc(C(=O)O)c1, 5.8
- methoxycarbonyl: COC(=O)c1cccc(C(=O)NCO)c1, COC(=O)c1cccc(C(=O)O)c1 + NCO, 5.8
- benzyl: O=C(NCO)c1cccc(Cc2ccccc2)c1, NCO + O=C(O)c1cccc(Cc2ccccc2)c1, 5.8
- acetoxy: CC(=O)Oc1cccc(C(=O)NCO)c1, CC(=O)Oc1cccc(C(=O)O)c1 + NCO, 6.0
- methylsulfonyl: CS(=O)(=O)c1cccc(C(=O)NCO)c1, CS(=O)(=O)c1cccc(C(=O)O)c1 + NCO, 6.1